# Calculated tautomers (gas phase, 298.15 K, ±2 kJ/mol)

tautomer A,tautomer B,ΔH (A to B) (kJ/mol),ΔG (A to B) (kJ/mol),B at equilibrium (%)
CC(=O)c1ccc(CN)cn1,C=C(O)c1ccc(CN)cn1,32.5,36.3,<1
CCCC=CCC(N)=O,CCCC=CCC(=N)O,46.7,47.7,<1
CCCC=CCC(N)=O,CCCC=CC=C(N)O,80.1,80.1,<1
C#Cc1nc2ccc(OC(C)=O)cc2[nH]1,C#Cc1nc2cc(OC(=C)O)ccc2[nH]1,102.2,104.3,<1
C#Cc1nc2ccc(OC(C)=O)cc2[nH]1,C#Cc1nc2ccc(OC(=C)O)cc2[nH]1,101.6,103.7,<1
C#Cc1nc2ccc(OC(C)=O)cc2[nH]1,C#Cc1nc2cc(OC(C)=O)ccc2[nH]1,0.6,0.8,42
NC(=O)OCCc1cc(N)cnn1,N=C(O)OCCc1cc(=N)cn[nH]1,112.4,113.9,<1
NC(=O)OCCc1cc(N)cnn1,N=C(O)OCCc1cc(N)cnn1,75.4,75.1,<1
NC(=O)OCCc1cc(N)cnn1,N=c1cn[nH]c(CCOC(N)=O)c1,31.3,32.5,<1